## Proton affinities, calculated (isolated molecules, 298.15 K, from a machine-learned potential, ±1.8 kJ/mol)

### OCCC=NCS

ion formed: atom | proton affinity (kJ/mol)
- OCCC=[NH+]CS: N | 942
- OCCC=NC[SH2+]: S | 812

### OCCN=CCBr

- OCC[NH+]=CCBr: N | 932

### OCCN=CCF

- OCC[NH+]=CCF: N | 932

### OCCN=CCS

- OCC[NH+]=CCS: N | 946

### OCN=CCBr

- OC[NH+]=CCBr: N | 914

### OCN=CCC1CC1

- OC[NH+]=CCC1CC1: N | 949
- [OH2+]CN=CCC1CC1: O | 798